Geometry (computed, isolated molecules, Å, at the energy minimum):

20
C6H8N4O2
N 1.940 0.682 -1.039
N -1.430 0.101 -1.106
N 0.760 0.668 -1.670
C 1.863 0.268 0.239
H 0.069 -0.412 1.374
O 4.165 0.579 0.556
H -1.650 0.367 -2.049
C -3.792 -0.412 -0.916
O -2.226 -0.685 0.868
H -3.837 0.060 -1.894
H -4.501 0.067 -0.247
C -2.425 -0.349 -0.284
H 2.075 -0.469 2.687
C -0.092 0.225 -0.747
H -4.078 -1.458 -1.012
N 2.961 -0.177 2.322
C 3.100 0.239 1.043
C 0.537 -0.047 0.481
H 3.780 -0.226 2.898
H 2.781 0.979 -1.503

Structure: CC(=O)Nc1cc(C(N)=O)[nH]n1

20
C6H8N4O2
C 3.199 0.176 1.219
C 1.786 -0.001 0.806
O -2.725 -0.935 -0.016
H 4.500 -0.472 2.641
N -1.216 0.386 -1.067
H -1.054 1.025 -1.824
C -0.131 0.127 -0.235
H 2.884 -1.123 2.770
H 1.591 1.300 -0.992
H -3.877 -0.607 -2.422
N -0.206 -0.706 0.826
O 3.956 0.903 0.600
H -1.032 -1.209 1.104
C -3.486 0.280 -1.929
H -4.308 0.757 -1.400
C 1.155 0.615 -0.290
C -2.462 -0.154 -0.916
H -3.090 0.964 -2.675
N 3.553 -0.527 2.319
N 0.962 -0.800 1.480

Structure: CC(=O)Nc1cc(C(N)=O)n[nH]1

20
C6H9N3O2
C -3.344 -0.606 1.025
O -4.330 -0.622 0.019
H -0.548 -0.281 2.196
H -3.340 -1.567 1.545
O 1.921 0.477 -2.016
H 4.011 0.696 0.508
N -0.522 0.026 -1.033
C 3.809 0.611 -0.557
H 4.349 -0.245 -0.956
C 2.348 0.440 -0.876
H -0.118 0.172 -1.942
C 0.158 0.022 0.128
N 1.532 0.228 0.200
H -3.875 -0.482 -0.818
C -1.980 -0.339 0.467
C -0.747 -0.212 1.141
H -3.592 0.163 1.761
N -1.840 -0.195 -0.842
H 1.938 0.212 1.118
H 4.169 1.500 -1.068

Structure: CC(=O)Nc1cc(CO)n[nH]1

16
C5H6ClN3O
H 1.480 -0.339 0.561
O -1.491 0.035 1.523
N -1.237 0.404 -1.110
H -1.984 0.440 -0.436
H 1.800 -0.015 -2.175
Cl 0.005 0.691 -4.632
H 1.488 -0.609 2.751
N 0.499 -0.154 0.461
C 0.411 -0.509 2.863
C 0.753 0.158 -2.010
H 0.194 0.278 3.581
C -0.237 0.487 -2.953
C 0.047 0.118 -0.826
C -0.294 -0.184 1.575
N -1.437 0.637 -2.426
H 0.003 -1.439 3.253

Structure: CC(=O)Nc1cc(Cl)n[nH]1

16
C5H6FN3O
H -0.412 -3.780 0.637
C 0.092 1.658 -0.108
O 0.638 1.622 -1.193
C -0.085 -0.775 0.145
N -0.276 0.532 0.577
C 0.419 -2.596 -0.901
N -0.188 -2.880 0.259
C 0.522 -1.239 -1.044
H 0.630 3.595 0.560
H 0.949 -0.671 -1.845
C -0.248 2.956 0.580
N -0.515 -1.749 0.934
H -0.580 2.825 1.608
H -0.721 0.625 1.473
F 0.809 -3.575 -1.695
H -1.034 3.451 0.013

Structure: CC(=O)Nc1cc(F)[nH]n1